Computed positions (Å), a relaxed molecule. Atoms in no particular order

| atom | x (Å) | y (Å) | z (Å) |
| --- | --- | --- | --- |
| C1 | 0.953 | 0.325 | 1.265 |
| H2 | -2.753 | 0.257 | -2.520 |
| H3 | 1.080 | -1.781 | -2.183 |
| H4 | 2.011 | -1.194 | -0.799 |
| N5 | -0.995 | -0.555 | -1.842 |
| H6 | 2.073 | 1.458 | 2.665 |
| H7 | 0.338 | 1.795 | 2.701 |
| C8 | -0.070 | 0.353 | 0.178 |
| C9 | 1.045 | -1.582 | -1.113 |
| C10 | -1.999 | 0.317 | -1.745 |
| H11 | -2.922 | 1.962 | -0.714 |
| C12 | 1.190 | 1.592 | 2.050 |
| C13 | -0.038 | -0.551 | -0.905 |
| H14 | 0.837 | -2.671 | 0.583 |
| H15 | 1.313 | 2.449 | 1.390 |
| N16 | 0.817 | -2.841 | -0.414 |
| H17 | -0.097 | -3.205 | -0.652 |
| C18 | -1.107 | 1.283 | 0.231 |
| C19 | -2.098 | 1.265 | -0.737 |
| O20 | 1.570 | -0.688 | 1.530 |
| H21 | -1.150 | 2.007 | 1.032 |

Bonds of each atom but hydrogen, with their lengths:
C1: C8 1.493, C12 1.509, O20 1.215
N5: C10 1.333, C13 1.339
C8: C1 1.493, C13 1.411, C18 1.394
C9: H3 1.089, H4 1.087, C13 1.510, N16 1.458
C10: H2 1.083, N5 1.333, C19 1.387
C12: C1 1.509, H6 1.084, H7 1.091, H15 1.089
C13: N5 1.339, C8 1.411, C9 1.510
N16: C9 1.458, H14 1.012, H17 1.012
C18: C8 1.394, C19 1.385, H21 1.081
C19: C10 1.387, H11 1.079, C18 1.385
O20: C1 1.215

Double bond: C1=O20
Aromatic bonds: N5:C10, N5:C13, C8:C13, C8:C18, C10:C19, C18:C19

SMILES: CC(=O)c1cccnc1CN

Atoms in the order of the SMILES: C12, C1, O20, C8, C18, C19, C10, N5, C13, C9, N16